# Computed reaction thermochemistry (isolated molecules, 298.15 K, from a machine-learned potential, ±0.6 kcal/mol)

reaction: reaction enthalpy (kcal/mol); Gibbs energy of reaction (kcal/mol)
CC#CCC(CO)c1cccs1 ⇌ C=C(CC#CC)c1cccs1 + O: 7.1; -4.0
CC#CCC(CO)c1cccs1 + C ⇌ CC#CCCc1cccs1 + CCO: 5.4; 2.7
CC#CCC(CO)c1cccs1 + ClCl ⇌ CC#CCC(CO)c1cc(Cl)cs1 + Cl: -27.5; -26.9
CC#CCC(CO)c1cccs1 + ClCl ⇌ CC#CCC(CO)c1sccc1Cl + Cl: -28.0; -27.0
CC#CCC(CO)c1cccs1 + O[N+](=O)[O-] ⇌ CC#CCC(CO)c1cc([N+](=O)[O-])cs1 + O: -29.0; -27.2
CC#CCC(CO)c1cccs1 + [H][H] ⇌ CC=CCC(CO)c1cccs1: -37.9; -27.9
CC#CCC(CO)c1cccs1 + O[N+](=O)[O-] ⇌ CC#CCC(CO)c1sccc1[N+](=O)[O-] + O: -28.0; -25.8
CC#CCC(CO)c1cccs1 ⇌ CC#CCC(C=O)c1cccs1 + [H][H]: 18.9; 10.0
CC(=O)C(C)CO + C#N ⇌ CC(CO)C(C)(O)C#N: -11.8; 0.1
CC(=O)C(C)CO + ClCl ⇌ CC(=O)C(C)C(O)Cl + Cl: -34.8; -33.8
CC(=O)C(C)CO + C ⇌ CC(C)=O + CCCO: 5.4; 2.6
CC(=O)C(C)CO + CN ⇌ CN=C(C)C(C)CO + O: -1.5; -0.1
CC(=O)C(C)CO + CO ⇌ COC(C)(O)C(C)CO: -8.3; 5.4
CC(=O)C(C)CO ⇌ C=C(C)C(C)=O + O: 7.0; -4.3
CC(=O)C(C)CO ⇌ CC(=O)C(C)C=O + [H][H]: 19.7; 10.2
CC(=O)C(C)CO + C ⇌ CC(=O)C(C)C + CO: 7.6; 5.1
CC(=O)CC(C)CO + C ⇌ CCCC(C)=O + CCO: 5.7; 2.9
CC(=O)CC(C)CO + NO ⇌ CC(CC(C)CO)=NO + O: -11.6; -9.2
CC(=O)CC(C)CO ⇌ CC(=O)CC(C)C=O + [H][H]: 17.2; 8.1
CC(=O)CC(C)CO + ClCl ⇌ CC(=O)C(Cl)C(C)CO + Cl: -28.0; -26.9
CC(=O)CC(C)CO + C#N ⇌ CC(CO)CC(C)(O)C#N: -11.3; 0.7
CC(=O)CC(C)CO ⇌ C=C(C)CC(C)=O + O: 8.5; -3.3
CC(=O)CC(C)CO + O ⇌ CC(CO)CC(C)(O)O: -6.2; 6.7
CC(=O)CC(C)CO + CN ⇌ CN=C(C)CC(C)CO + O: -0.8; 0.9